Molecules in contact (calculated, isolated molecules, best geometry found, against the relaxed molecules far apart, ±0.004 eV)

{"pair": "C[S@@](=O)C[SiH3] with F (hydrogen fluoride)", "binding_energy_ev": 0.501, "closest_contact": "O···H 1.64 Å"}

15
C[S@@](=O)C[SiH3] and F, binding energy 0.501 eV
C 1.918 0.464 0.210
S 0.629 -0.643 0.768
O 0.431 -0.289 2.210
C -0.738 0.084 -0.135
Si -0.787 -0.323 -1.973
H 1.629 1.483 0.459
H 2.820 0.185 0.746
H 2.066 0.345 -0.862
H -1.626 -0.334 0.346
H -0.734 1.160 0.054
H -0.855 -1.783 -2.153
H 0.423 0.193 -2.641
H -1.978 0.322 -2.549
F -2.067 -0.465 2.806
H -1.131 -0.398 2.713